**Computed tautomers (isolated molecules, 298.15 K, from a machine-learned potential, ±0.6 kcal/mol)**

{"tautomer_a": "C=CC(NC=CCC(C)=O)C(=O)O", "tautomer_b": "C=CC(NC=CCC(C)=O)=C(O)O", "delta_h_a_to_b_kcal_per_mol": 17.4, "delta_g_a_to_b_kcal_per_mol": 17.1}
{"tautomer_a": "C=CC(NC=CCC(C)=O)C(=O)O", "tautomer_b": "C=CC(N=CCCC(C)=O)C(=O)O", "delta_h_a_to_b_kcal_per_mol": -3.9, "delta_g_a_to_b_kcal_per_mol": -3.9}
{"tautomer_a": "C=CC(NC=CCC(C)=O)C(=O)O", "tautomer_b": "C=CC(N=CCC=C(C)O)=C(O)O", "delta_h_a_to_b_kcal_per_mol": 19.5, "delta_g_a_to_b_kcal_per_mol": 20.6}
{"tautomer_a": "C=CC(NC=CCC(C)=O)C(=O)O", "tautomer_b": "C=CC(N=CCCC(C)=O)=C(O)O", "delta_h_a_to_b_kcal_per_mol": 11.7, "delta_g_a_to_b_kcal_per_mol": 11.2}